# Calculated enthalpies of homolysis (isolated molecules, 298.15 K, ±1.9 kJ/mol)

## CCCN(C)C=O

bond	radicals formed	enthalpy of homolysis (kJ/mol)
C-C	ethyl radical, [CH2]C + [CH2]N(C)C=O	343.6
C-C	methyl radical, [CH3] + [CH2]CN(C)C=O	377.5
C-N	CCC[N]C=O + methyl radical, [CH3]	385.9
C-H	[CH2]N(C=O)CCC + hydrogen atom, [H]	389.7
C-N	[CH2]CC + C[N]C=O	391.3
C-N	CCC[N]C + formyl radical, [CH]=O	391.6
C-H	CC[CH]N(C)C=O + hydrogen atom, [H]	393.0
C-H	CCCN(C)[C]=O + hydrogen atom, [H]	393.7
C-H	C[CH]CN(C)C=O + hydrogen atom, [H]	413.0
C-H	[CH2]CCN(C)C=O + hydrogen atom, [H]	423.8

## CCCN(C=O)COC

bond	radicals formed	enthalpy of homolysis (kJ/mol)
C-O	[CH2]N(C=O)CCC + methoxy radical, C[O]	345.2
C-C	ethyl radical, [CH2]C + [CH2]N(C=O)COC	349.0
C-O	CCCN(C=O)C[O] + methyl radical, [CH3]	358.1
C-C	methyl radical, [CH3] + [CH2]CN(C=O)COC	378.5
C-H	CCCN([C]=O)COC + hydrogen atom, [H]	393.7
C-N	CCC[N]C=O + [CH2]OC	393.9
C-H	CCCN([CH]OC)C=O + hydrogen atom, [H]	395.5
C-H	CC[CH]N(C=O)COC + hydrogen atom, [H]	396.5
C-N	CCC[N]COC + formyl radical, [CH]=O	398.2
C-N	[CH2]CC + COC[N]C=O	401.7
C-H	[CH2]OCN(C=O)CCC + hydrogen atom, [H]	407.2
C-H	C[CH]CN(C=O)COC + hydrogen atom, [H]	416.3
C-H	[CH2]CCN(C=O)COC + hydrogen atom, [H]	425.6

## CCCN(C=O)CSC

bond	radicals formed	enthalpy of homolysis (kJ/mol)
C-S	[CH2]N(C=O)CCC + C[S]	281.8
C-S	CCCN(C=O)C[S] + methyl radical, [CH3]	315.2
C-C	ethyl radical, [CH2]C + [CH2]N(C=O)CSC	349.6
C-N	CCC[N]C=O + [CH2]SC	364.7
C-C	methyl radical, [CH3] + [CH2]CN(C=O)CSC	377.5
C-H	CCCN([CH]SC)C=O + hydrogen atom, [H]	389.6
C-N	[CH2]CC + CSC[N]C=O	392.9
C-N	CCC[N]CSC + formyl radical, [CH]=O	393.9
C-H	CCCN([C]=O)CSC + hydrogen atom, [H]	395.0
C-H	[CH2]SCN(C=O)CCC + hydrogen atom, [H]	395.4
C-H	CC[CH]N(C=O)CSC + hydrogen atom, [H]	397.1
C-H	C[CH]CN(C=O)CSC + hydrogen atom, [H]	413.4
C-H	[CH2]CCN(C=O)CSC + hydrogen atom, [H]	427.0

## CN(C=O)CBr

bond	radicals formed	enthalpy of homolysis (kJ/mol)
C-Br	[CH2]N(C)C=O + bromine atom, [Br]	270.1
C-N	C[N]C=O + [CH2]Br	393.5
C-N	C[N]CBr + formyl radical, [CH]=O	395.1
C-H	CN([C]=O)CBr + hydrogen atom, [H]	397.7
C-H	[CH2]N(C=O)CBr + hydrogen atom, [H]	400.0
C-H	CN([CH]Br)C=O + hydrogen atom, [H]	403.1
C-N	methyl radical, [CH3] + O=C[N]CBr	408.0

## CN(C=O)CC(=O)O

bond	radicals formed	enthalpy of homolysis (kJ/mol)
C-C	[CH2]N(C)C=O + O=[C]O	354.0
C-H	CN([CH]C(=O)O)C=O + hydrogen atom, [H]	361.0
C-N	C[N]C=O + [CH2]C(=O)O	370.3
C-N	C[N]CC(=O)O + formyl radical, [CH]=O	390.3
C-N	methyl radical, [CH3] + O=C[N]CC(=O)O	393.6
C-H	CN([C]=O)CC(=O)O + hydrogen atom, [H]	398.6
C-H	[CH2]N(C=O)CC(=O)O + hydrogen atom, [H]	400.1
C-O	CN(C=O)C[C]=O + hydroxyl radical, [OH]	457.5
O-H	CN(C=O)CC([O])=O + hydrogen atom, [H]	463.9

## CN(C=O)CC(F)(F)F

bond	radicals formed	enthalpy of homolysis (kJ/mol)
C-C	[CH2]N(C)C=O + F[C](F)F	381.6
C-N	C[N]CC(F)(F)F + formyl radical, [CH]=O	389.8
C-N	C[N]C=O + [CH2]C(F)(F)F	391.3
C-N	methyl radical, [CH3] + O=C[N]CC(F)(F)F	391.4
C-H	[CH2]N(C=O)CC(F)(F)F + hydrogen atom, [H]	396.1
C-H	CN([CH]C(F)(F)F)C=O + hydrogen atom, [H]	396.5
C-H	CN([C]=O)CC(F)(F)F + hydrogen atom, [H]	397.7
C-F	CN(C=O)C[C](F)F + fluorine atom, [F]	532.6

## CN(C=O)CC1CC1

bond	radicals formed	enthalpy of homolysis (kJ/mol)
C-N	C[N]C=O + [CH2]C1CC1	380.6
C-C	[CH2]N(C)C=O + [CH]1CC1	384.7
C-H	CN([CH]C1CC1)C=O + hydrogen atom, [H]	386.5
C-N	methyl radical, [CH3] + O=C[N]CC1CC1	387.5
C-H	[CH2]N(C=O)CC1CC1 + hydrogen atom, [H]	389.8
C-N	C[N]CC1CC1 + formyl radical, [CH]=O	393.0
C-H	CN([C]=O)CC1CC1 + hydrogen atom, [H]	394.4
C-H	CN(C=O)C[C]1CC1 + hydrogen atom, [H]	445.2
C-H	CN(C=O)CC1[CH]C1 + hydrogen atom, [H]	455.8

## CN(C=O)CC1CO1

bond	radicals formed	enthalpy of homolysis (kJ/mol)
C-C	[CH2]N(C)C=O + [CH]1CO1	374.9
C-N	C[N]C=O + [CH2]C1CO1	383.3
C-H	CN([CH]C1CO1)C=O + hydrogen atom, [H]	389.2
C-N	methyl radical, [CH3] + O=C[N]CC1CO1	393.3
C-H	[CH2]N(C=O)CC1CO1 + hydrogen atom, [H]	394.1
C-H	CN([C]=O)CC1CO1 + hydrogen atom, [H]	395.9
C-N	C[N]CC1CO1 + formyl radical, [CH]=O	396.7
C-H	CN(C=O)C[C]1CO1 + hydrogen atom, [H]	430.9
C-H	CN(C=O)CC1[CH]O1 + hydrogen atom, [H]	434.7